Computed positions (bohr) and forces (hartree/bohr, ±0.00018), distorted molecules. Atoms in the order of the SMILES, hydrogens last

**O=NO/C=C\Cl**

Energy above the relaxed shape: 0.0242 hartree

Positions:
O1 5.574 1.102 0.989
N2 3.974 0.875 -0.582
O3 1.405 0.338 0.849
C4 -0.369 0.047 -0.629
C5 -2.834 -0.552 0.084
Cl6 -3.518 -0.979 3.286
H7 -0.097 0.329 -2.649
H8 -4.343 -0.609 -1.142

Forces:
O1 -0.0494 -0.0064 -0.0561
N2 0.0403 0.0043 0.0647
O3 0.0993 0.0140 0.0677
C4 -0.1434 -0.0226 -0.0714
C5 0.0755 0.0128 0.0299
Cl6 -0.0001 0.0008 -0.0109
H7 0.0044 0.0002 0.0010
H8 -0.0266 -0.0031 -0.0249

**N#Cc1ccc(/C=C\[C@H](O)Br)cc1**

Energy above the relaxed shape: 0.0141 hartree

Positions:
N1 -3.919 0.091 9.147
C2 -3.242 0.239 6.998
C3 -2.519 0.397 4.373
C4 -1.653 -1.670 3.137
C5 -0.887 -1.508 0.644
C6 -1.167 0.780 -0.657
C7 -0.412 1.118 -3.314
C8 1.661 0.118 -4.442
C9 3.710 -1.367 -3.253
O10 6.027 -0.568 -4.190
Br11 3.315 -5.042 -4.008
C12 -2.164 2.813 0.602
C13 -2.783 2.649 3.104
H14 -1.400 -3.433 4.226
H15 -0.149 -3.173 -0.355
H16 -1.594 2.210 -4.428
H17 2.022 0.484 -6.433
H18 3.648 -1.411 -1.128
H19 7.311 -1.512 -3.410
H20 -2.361 4.656 -0.411
H21 -3.686 4.316 4.121

Forces:
N1 0.0227 0.0051 -0.0678
C2 -0.0223 -0.0056 0.0628
C3 -0.0141 0.0144 0.0291
C4 0.0235 -0.0459 0.0018
C5 0.0011 -0.0075 -0.0136
C6 0.0129 -0.0168 -0.0131
C7 0.0370 -0.0345 0.0134
C8 -0.0084 0.0063 -0.0008
C9 0.0062 -0.0021 0.0283
O10 -0.0240 0.0138 -0.0093
Br11 -0.0030 -0.0018 -0.0026
C12 -0.0047 0.0397 -0.0127
C13 -0.0286 0.0448 0.0226
H14 -0.0033 0.0103 -0.0113
H15 -0.0054 0.0085 0.0070
H16 -0.0211 0.0216 -0.0196
H17 -0.0028 0.0009 0.0031
H18 0.0003 0.0047 -0.0226
H19 0.0167 -0.0123 0.0101
H20 0.0000 -0.0192 0.0106
H21 0.0175 -0.0244 -0.0155

**C#CC/C(C)=N\C**

Energy above the relaxed shape: 0.0571 hartree

Positions:
C1 -1.699 -3.686 -3.368
C2 -0.333 -2.371 -2.517
C3 1.333 -0.295 -1.545
C4 0.050 1.446 0.352
C5 -1.311 3.760 -0.535
N6 -0.268 0.911 2.835
C7 0.978 -1.409 3.828
H8 -2.772 -5.216 -4.063
H9 2.987 -1.256 -0.710
H10 2.110 0.930 -3.028
H11 0.086 4.920 -1.426
H12 -2.355 3.098 -2.201
H13 -2.229 4.727 0.792
H14 2.949 -1.217 4.004
H15 0.044 -1.688 5.504
H16 0.529 -2.943 2.401

Forces:
C1 -0.1763 -0.1898 -0.1093
C2 0.1896 0.2152 0.1135
C3 0.0087 -0.0102 0.0034
C4 -0.0262 -0.0237 0.0910
C5 0.0520 -0.0582 -0.0775
N6 0.0292 0.0147 -0.0675
C7 -0.0334 0.0029 -0.0750
H8 -0.0065 0.0003 -0.0032
H9 -0.0063 0.0086 0.0009
H10 -0.0065 -0.0092 -0.0044
H11 0.0112 0.0157 -0.0030
H12 -0.0140 0.0076 0.0076
H13 -0.0416 0.0312 0.0524
H14 0.0244 0.0044 0.0052
H15 -0.0127 -0.0169 0.0420
H16 0.0084 0.0076 0.0238